# Heats of reaction (computed, isolated molecules, 298.15 K, from a machine-learned potential, ±3 kJ/mol)

reaction,type,heat of reaction (kJ/mol)
CCc1ccc(Cl)cc1 + ClCl ⇌ CCc1ccc(Cl)cc1Cl + Cl,chlorination of the aromatic ring,-123
CCc1ccc(Cl)cc1 + O[N+](=O)[O-] ⇌ CCc1ccc(Cl)c([N+](=O)[O-])c1 + O,nitration of the aromatic ring with nitric acid,-99
COc1ccc(C=C(C)P(C)C)cc1 + O[N+](=O)[O-] ⇌ COc1ccc(C=C(C)P(C)C)cc1[N+](=O)[O-] + O,nitration of the aromatic ring with nitric acid,-105
COc1ccc(C=C(C)P(C)C)cc1 + C ⇌ C=C(C)P(C)C + COc1ccc(C)cc1,exchange of groups with methane,26
CC(=O)c1cccnc1C(C)C + ClCl ⇌ CC(=O)c1cc(Cl)cnc1C(C)C + Cl,chlorination of the aromatic ring,-118
CC(=O)c1cccnc1C(C)C + O[N+](=O)[O-] ⇌ CC(=O)c1c([N+](=O)[O-])ccnc1C(C)C + O,nitration of the aromatic ring with nitric acid,-109
CC(C)(C)C(=O)C(=O)c1ccc(F)cc1 + C ⇌ CC(=O)c1ccc(F)cc1 + CC(C)(C)C=O,exchange of groups with methane,7
CC(C)(C)C(=O)C(=O)c1ccc(F)cc1 + ClCl ⇌ CC(C)(CCl)C(=O)C(=O)c1ccc(F)cc1 + Cl,chlorination of a saturated carbon,-123